Computed positions (Å) and forces (kJ/mol/Å, ±0.9), a distorted molecule. Atoms in the order of the SMILES, hydrogens last

## C=CCOC(=S)Cc1ccc(C#N)cc1

Energy above the relaxed shape: 53.7 kJ/mol

atom  x (Å)   y (Å)   z (Å)   Fx (kJ/mol/Å)  Fy (kJ/mol/Å)  Fz (kJ/mol/Å)
C1    -1.594  1.354   1.298   258.5          -321.8         -47.5
C2    -2.145  2.194   0.488   -121.8         155.9          -155.6
C3    -1.997  2.187   -1.004  -168.2         106.0          -111.8
O4    -1.146  1.186   -1.525  21.2           -3.3           12.9
C5    0.155   1.469   -1.650  -17.1          -100.3         14.3
S6    0.863   2.874   -1.333  45.7           70.1           7.0
C7    0.878   0.186   -2.027  44.7           114.5          89.9
C8    0.958   -0.693  -0.797  137.9          101.3          -113.3
C9    1.981   -0.503  0.118   36.7           119.0          -2.2
C10   2.022   -1.278  1.251   190.2          9.6            185.4
C11   1.111   -2.293  1.464   -88.5          -54.9          -34.8
C12   1.210   -3.111  2.663   -36.6          95.4           -139.3
N13   1.260   -3.731  3.630   9.8            -53.5          73.8
C14   0.097   -2.500  0.481   141.5          -35.4          224.8
C15   0.080   -1.711  -0.624  -175.6         -77.6          -67.9
H16   -0.906  0.504   0.888   -129.4         160.3          77.0
H17   -1.697  1.387   2.339   -23.2          11.0           117.0
H18   -2.805  2.994   0.845   29.0           -27.9          -7.4
H19   -3.004  1.963   -1.518  132.7          42.9           86.4
H20   -1.652  3.209   -1.344  -32.6          -108.1         24.8
H21   0.307   -0.269  -2.794  -35.0          -61.3          -77.7
H22   1.871   0.483   -2.366  -11.2          -26.8          -8.0
H23   2.710   0.323   -0.002  -55.6          -64.4          -3.5
H24   2.827   -1.112  2.038   -108.1         -17.8          -117.2
H25   -0.616  -3.256  0.696   -54.4          -51.7          -23.5
H26   -0.700  -1.903  -1.354  9.4            18.9           -3.6

Bond to hydrogen, length, relaxed length, force on H away from its neighbour:
C1–H16 1.168 1.081 -219.9
C1–H17 1.047 1.079 119.0
C2–H18 1.097 1.084 -40.2
C3–H19 1.153 1.090 -162.8
C3–H20 1.131 1.089 -115.1
C7–H21 1.059 1.091 101.5
C7–H22 1.090 1.085 -15.0
C9–H23 1.108 1.082 -84.2
C10–H24 1.138 1.080 -160.1
C14–H25 1.061 1.079 68.6
C15–H26 1.085 1.082 -7.7